## Computed bond lengths and angles (isolated molecules, atoms numbered as in the SMILES, hydrogens last)

### N#C/C=C/[C@H](O)[C@H]1CO1

{"bond": "N1#C2", "length_angstrom": 1.158}
{"bond": "C2-C3", "length_angstrom": 1.429}
{"bond": "C3=C4", "length_angstrom": 1.335}
{"bond": "C4-C5", "length_angstrom": 1.493}
{"bond": "C5-O6", "length_angstrom": 1.404}
{"bond": "C5-C7", "length_angstrom": 1.517}
{"bond": "C7-C8", "length_angstrom": 1.457}
{"bond": "C8-O9", "length_angstrom": 1.442}
{"bond": "O9-C7", "length_angstrom": 1.426}

{"angle": "N1-C2-C3", "value_degrees": 179.2}
{"angle": "C2-C3-C4", "value_degrees": 121.5}
{"angle": "C3-C4-C5", "value_degrees": 123.0}
{"angle": "C4-C5-O6", "value_degrees": 109.9}
{"angle": "C4-C5-C7", "value_degrees": 110.1}
{"angle": "O6-C5-C7", "value_degrees": 110.8}
{"angle": "C5-C7-C8", "value_degrees": 120.9}
{"angle": "C5-C7-O9", "value_degrees": 113.8}
{"angle": "C8-C7-O9", "value_degrees": 60.0}
{"angle": "C7-C8-O9", "value_degrees": 58.9}
{"angle": "C8-O9-C7", "value_degrees": 61.1}

### N#C/C=C/[C@H](O)[C@@H]1CO1

{"bond": "N1#C2", "length_angstrom": 1.158}
{"bond": "C2-C3", "length_angstrom": 1.430}
{"bond": "C3=C4", "length_angstrom": 1.335}
{"bond": "C4-C5", "length_angstrom": 1.493}
{"bond": "C5-O6", "length_angstrom": 1.411}
{"bond": "C5-C7", "length_angstrom": 1.506}
{"bond": "C7-C8", "length_angstrom": 1.459}
{"bond": "C8-O9", "length_angstrom": 1.432}
{"bond": "O9-C7", "length_angstrom": 1.429}

{"angle": "N1-C2-C3", "value_degrees": 179.5}
{"angle": "C2-C3-C4", "value_degrees": 121.3}
{"angle": "C3-C4-C5", "value_degrees": 123.3}
{"angle": "C4-C5-O6", "value_degrees": 109.2}
{"angle": "C4-C5-C7", "value_degrees": 110.6}
{"angle": "O6-C5-C7", "value_degrees": 110.2}
{"angle": "C5-C7-C8", "value_degrees": 121.1}
{"angle": "C5-C7-O9", "value_degrees": 113.8}
{"angle": "C8-C7-O9", "value_degrees": 59.4}
{"angle": "C7-C8-O9", "value_degrees": 59.3}
{"angle": "C8-O9-C7", "value_degrees": 61.3}

### N#C/C=C\[C@H](O)[C@H]1CO1

{"bond": "N1#C2", "length_angstrom": 1.159}
{"bond": "C2-C3", "length_angstrom": 1.431}
{"bond": "C3=C4", "length_angstrom": 1.338}
{"bond": "C4-C5", "length_angstrom": 1.495}
{"bond": "C5-O6", "length_angstrom": 1.408}
{"bond": "C5-C7", "length_angstrom": 1.518}
{"bond": "C7-C8", "length_angstrom": 1.458}
{"bond": "C8-O9", "length_angstrom": 1.440}
{"bond": "O9-C7", "length_angstrom": 1.426}

{"angle": "N1-C2-C3", "value_degrees": 179.2}
{"angle": "C2-C3-C4", "value_degrees": 121.8}
{"angle": "C3-C4-C5", "value_degrees": 124.5}
{"angle": "C4-C5-O6", "value_degrees": 107.9}
{"angle": "C4-C5-C7", "value_degrees": 110.0}
{"angle": "O6-C5-C7", "value_degrees": 110.8}
{"angle": "C5-C7-C8", "value_degrees": 121.0}
{"angle": "C5-C7-O9", "value_degrees": 113.8}
{"angle": "C8-C7-O9", "value_degrees": 59.9}
{"angle": "C7-C8-O9", "value_degrees": 58.9}
{"angle": "C8-O9-C7", "value_degrees": 61.2}

### CC#CC[C@H](F)[SiH3]

{"bond": "C1-C2", "length_angstrom": 1.460}
{"bond": "C2#C3", "length_angstrom": 1.206}
{"bond": "C3-C4", "length_angstrom": 1.462}
{"bond": "C4-C5", "length_angstrom": 1.524}
{"bond": "C5-F6", "length_angstrom": 1.406}
{"bond": "C5-Si7", "length_angstrom": 1.898}

{"angle": "C1-C2-C3", "value_degrees": 179.5}
{"angle": "C2-C3-C4", "value_degrees": 177.1}
{"angle": "C3-C4-C5", "value_degrees": 110.8}
{"angle": "C4-C5-F6", "value_degrees": 107.4}
{"angle": "C4-C5-Si7", "value_degrees": 114.9}
{"angle": "F6-C5-Si7", "value_degrees": 107.6}

### c1cnc2c(c1)C[C@H](NCc1ccncn1)CC2

{"bond": "C1:C2", "length_angstrom": 1.390}
{"bond": "C2:N3", "length_angstrom": 1.332}
{"bond": "N3:C4", "length_angstrom": 1.340}
{"bond": "C4:C5", "length_angstrom": 1.398}
{"bond": "C5:C6", "length_angstrom": 1.392}
{"bond": "C5-C7", "length_angstrom": 1.506}
{"bond": "C7-C8", "length_angstrom": 1.524}
{"bond": "C8-N9", "length_angstrom": 1.462}
{"bond": "N9-C10", "length_angstrom": 1.454}
{"bond": "C10-C11", "length_angstrom": 1.509}
{"bond": "C11:C12", "length_angstrom": 1.390}
{"bond": "C12:C13", "length_angstrom": 1.384}
{"bond": "C13:N14", "length_angstrom": 1.337}
{"bond": "N14:C15", "length_angstrom": 1.331}
{"bond": "C15:N16", "length_angstrom": 1.334}
{"bond": "C8-C17", "length_angstrom": 1.523}
{"bond": "C17-C18", "length_angstrom": 1.525}
{"bond": "C6:C1", "length_angstrom": 1.385}
{"bond": "N16:C11", "length_angstrom": 1.337}
{"bond": "C18-C4", "length_angstrom": 1.505}

{"angle": "C2-C1-C6", "value_degrees": 118.0}
{"angle": "C1-C2-N3", "value_degrees": 123.4}
{"angle": "C2-N3-C4", "value_degrees": 118.2}
{"angle": "N3-C4-C5", "value_degrees": 122.8}
{"angle": "N3-C4-C18", "value_degrees": 115.5}
{"angle": "C5-C4-C18", "value_degrees": 121.6}
{"angle": "C4-C5-C6", "value_degrees": 117.9}
{"angle": "C4-C5-C7", "value_degrees": 121.4}
{"angle": "C6-C5-C7", "value_degrees": 120.7}
{"angle": "C5-C6-C1", "value_degrees": 119.7}
{"angle": "C5-C7-C8", "value_degrees": 112.8}
{"angle": "C7-C8-N9", "value_degrees": 111.5}
{"angle": "C7-C8-C17", "value_degrees": 108.6}
{"angle": "N9-C8-C17", "value_degrees": 108.8}

### O=C(N[C@]12CCS[C@H]1CCNC2)[C@H]1CCCSC1

{"bond": "O1=C2", "length_angstrom": 1.222}
{"bond": "C2-N3", "length_angstrom": 1.360}
{"bond": "N3-C4", "length_angstrom": 1.462}
{"bond": "C4-C5", "length_angstrom": 1.526}
{"bond": "C5-C6", "length_angstrom": 1.530}
{"bond": "C6-S7", "length_angstrom": 1.829}
{"bond": "S7-C8", "length_angstrom": 1.821}
{"bond": "C8-C9", "length_angstrom": 1.529}
{"bond": "C9-C10", "length_angstrom": 1.519}
{"bond": "C10-N11", "length_angstrom": 1.459}
{"bond": "N11-C12", "length_angstrom": 1.456}
{"bond": "C2-C13", "length_angstrom": 1.518}
{"bond": "C13-C14", "length_angstrom": 1.534}
{"bond": "C14-C15", "length_angstrom": 1.524}
{"bond": "C15-C16", "length_angstrom": 1.521}
{"bond": "C16-S17", "length_angstrom": 1.807}
{"bond": "S17-C18", "length_angstrom": 1.805}
{"bond": "C8-C4", "length_angstrom": 1.541}
{"bond": "C18-C13", "length_angstrom": 1.524}
{"bond": "C12-C4", "length_angstrom": 1.532}

{"angle": "O1-C2-N3", "value_degrees": 123.5}
{"angle": "O1-C2-C13", "value_degrees": 121.8}
{"angle": "N3-C2-C13", "value_degrees": 114.7}
{"angle": "C2-N3-C4", "value_degrees": 125.3}
{"angle": "N3-C4-C5", "value_degrees": 107.2}
{"angle": "N3-C4-C8", "value_degrees": 110.9}
{"angle": "N3-C4-C12", "value_degrees": 108.9}
{"angle": "C5-C4-C8", "value_degrees": 104.8}
{"angle": "C5-C4-C12", "value_degrees": 112.9}
{"angle": "C8-C4-C12", "value_degrees": 112.0}
{"angle": "C4-C5-C6", "value_degrees": 108.0}
{"angle": "C5-C6-S7", "value_degrees": 106.9}
{"angle": "C6-S7-C8", "value_degrees": 94.1}
{"angle": "S7-C8-C9", "value_degrees": 112.2}